Distorted molecules: calculated positions (Å) and forces (meV/Å, ±9); atoms in the order of the SMILES, hydrogens last

# CC(=O)OC=C=CBr

Energy above the relaxed shape: 4789 meV

atom  x (Å)   y (Å)   z (Å)   Fx (meV/Å)  Fy (meV/Å)  Fz (meV/Å)
C1    -0.666  1.907   1.637   5247        -1830       1273
C2    -1.022  1.054   0.445   3670        6305        12030
O3    -1.845  1.261   -0.224  -12895      2319        -10076
O4    -0.057  0.405   0.393   9467        -10815      -5449
C5    -0.238  -0.465  -1.011  5384        -220        4649
C6    0.674   -1.317  -1.263  4473        -5644       -1547
C7    1.589   -2.418  -1.573  -1627       3945        -455
Br8   1.425   -4.192  -0.891  -168        903         -130
H9    -1.334  2.544   1.894   -4720       3923        1815
H10   -0.196  1.420   2.541   -1131       -141        -917
H11   0.228   2.511   1.376   -564        -175        -518
H12   -1.104  -0.246  -1.365  -5024       1221        -2493
H13   2.487   -2.344  -2.334  -2109       208         1823

# C=CCc1ccc(-c2ccco2)s1

Energy above the relaxed shape: 5494 meV

atom  x (Å)   y (Å)   z (Å)   Fx (meV/Å)  Fy (meV/Å)  Fz (meV/Å)
C1    3.443   0.042   -2.833  -464        2905        3380
C2    3.013   0.930   -1.773  -1240       -4542       -7526
C3    1.669   1.536   -2.106  6284        7191        16973
C4    0.648   1.328   -0.902  2577        -4754       -3571
C5    0.117   2.039   0.049   2519        7724        -1701
C6    -0.717  1.434   0.840   -6506       -812        7319
C7    -0.873  0.133   0.687   -1378       -5138       -170
C8    -1.823  -0.932  1.339   3924        4406        1593
C9    -1.851  -2.232  1.144   -2781       -3344       503
C10   -2.829  -2.789  2.166   825         6715        316
C11   -3.219  -1.594  2.926   4511        -3337       -3061
O12   -2.289  -0.584  2.615   -2599       -297        -2076
S13   0.158   -0.483  -0.568  267         2463        -565
H14   2.954   0.022   -3.783  -349        53          -297
H15   4.354   -0.506  -2.751  459         -352        127
H16   3.462   0.777   -0.875  910         469         2656
H17   1.276   1.303   -2.859  -5158       -2756       -11492
H18   2.001   2.726   -1.769  -1584       -2448       -2105
H19   0.246   3.200   0.118   -14         -2265       -298
H20   -1.423  1.817   1.713   1845        28          -2024
H21   -1.461  -2.776  0.295   -27         123         126
H22   -3.204  -3.722  2.336   -824        -2239       13
H23   -3.644  -1.495  3.853   -1201       210         1880

# [N-]=[N+]=Cc1ccc(O)cc1

Energy above the relaxed shape: 1938 meV

atom  x (Å)   y (Å)   z (Å)   Fx (meV/Å)  Fy (meV/Å)  Fz (meV/Å)
N1    3.529   -0.264  1.999   45          84          2
N2    2.808   0.404   1.419   -522        -355        -187
C3    1.951   1.117   0.752   3947        3520        1169
C4    0.790   0.780   0.211   -2963       -11682      1735
C5    0.409   -0.832  0.467   31          2826        -810
C6    -0.772  -1.371  -0.028  1524        248         769
C7    -1.657  -0.575  -0.745  -430        1433        -647
O8    -2.831  -1.051  -1.254  50          -96         56
C9    -1.357  0.765   -0.965  -708        -1401       9
C10   -0.178  1.298   -0.470  -1242       4472        -1974
H11   2.212   2.150   0.607   743         298         321
H12   1.085   -1.470  1.022   71          105         11
H13   -1.001  -2.416  0.147   42          -30         31
H14   -2.915  -1.980  -1.031  -12         -32         1
H15   -2.052  1.374   -1.525  81          16          45
H16   0.047   2.341   -0.648  -657        590         -530

# C=C[C@@H](O/C=C/C#N)OC(F)(F)F

Energy above the relaxed shape: 166 meV

atom  x (Å)   y (Å)   z (Å)   Fx (meV/Å)  Fy (meV/Å)  Fz (meV/Å)
C1    1.852   1.876   -0.021  27          -533        36
C2    1.743   0.556   0.192   1344        1111        1349
C3    0.866   -0.344  -0.544  -1287       -835        -289
O4    0.100   -1.148  0.356   -43         44          19
C5    -0.718  -0.480  1.226   619         -892        -790
C6    -1.520  -1.164  2.034   -585        -43         550
C7    -2.386  -0.435  2.935   2054        -1845       -1962
N8    -3.029  0.093   3.711   -1570       1287        1670
O9    -0.023  0.412   -1.384  242         -538        280
C10   -0.463  -0.232  -2.499  431         916         36
F11   -1.197  0.651   -3.169  -43         -555        191
F12   0.567   -0.582  -3.264  128         -188        -315
F13   -1.156  -1.329  -2.256  -212        142         69
H14   2.539   2.483   0.568   -289        -172        -198
H15   1.261   2.334   -0.803  136         139         91
H16   2.327   0.078   1.016   -558        339         -907
H17   1.425   -1.076  -1.137  -197        178         86
H18   -0.664  0.574   1.192   -73         948         43
H19   -1.523  -2.257  2.037   -125        495         42